Conformers, computed (gas phase, atoms numbered as in the SMILES, hydrogens last, ±0.4 kJ/mol)

**O=C(Nc1cccc2nn[nH]c12)N[C@@H]1CNCOC1**

conformer: shape | relative energy (kJ/mol)
1: O1-C2-N3-C4 -1°; C2-N3-C4-C5 -173°; O1-C2-N13-C14 -7°; C2-N13-C14-C15 -74°; N13 on C14 axial; hydrogen bond N11-H···O1 1.89 Å | 0.00
2: O1-C2-N3-C4 7°; C2-N3-C4-C5 162°; O1-C2-N13-C14 -6°; C2-N13-C14-C15 -74°; N13 on C14 axial; hydrogen bond N11-H···O1 1.91 Å | 0.26
3: O1-C2-N3-C4 2°; C2-N3-C4-C5 166°; O1-C2-N13-C14 10°; C2-N13-C14-C15 -158°; N13 on C14 equatorial; hydrogen bond N11-H···O1 1.91 Å | 8.97
4: O1-C2-N3-C4 0°; C2-N3-C4-C5 -177°; O1-C2-N13-C14 -168°; C2-N13-C14-C15 -169°; N13 on C14 equatorial; hydrogen bond N11-H···O1 1.88 Å | 12.43
5: O1-C2-N3-C4 3°; C2-N3-C4-C5 -178°; O1-C2-N13-C14 -163°; C2-N13-C14-C15 57°; hydrogen bond N3-H···O18 1.85 Å; hydrogen bond N11-H···O1 1.88 Å | 22.43

**O=C(Nc1cccc2nnccc12)c1nn[nH]n1**

1: O1-C2-N3-C4 0°; C2-N3-C4-C5 0°; O1-C2-C14-N15 180°; hydrogen bond N3-H···N15 2.20 Å | 0.00
2: O1-C2-N3-C4 9°; C2-N3-C4-C5 122°; O1-C2-C14-N15 -174° | 7.06
3: O1-C2-N3-C4 0°; C2-N3-C4-C5 1°; O1-C2-C14-N15 0° | 8.96
4: O1-C2-N3-C4 9°; C2-N3-C4-C5 121°; O1-C2-C14-N15 6° | 14.84

**O=C(Nc1cccc2nncnc12)[C@@H]1C[C@@H]2NCC[C@@H]21**

1: O1-C2-N3-C4 2°; C2-N3-C4-C5 -4°; O1-C2-C14-C15 14° | 0.00
2: O1-C2-N3-C4 2°; C2-N3-C4-C5 0°; O1-C2-C14-C15 11° | 1.82
3: O1-C2-N3-C4 0°; C2-N3-C4-C5 0°; O1-C2-C14-C15 162° | 5.20

**O=C(Nc1cccc2nncnc12)[C@@H]1C[C@H]2NCC[C@@H]21**

1: O1-C2-N3-C4 1°; C2-N3-C4-C5 -4°; O1-C2-C14-C15 -32° | 0.00
2: O1-C2-N3-C4 -2°; C2-N3-C4-C5 -1°; O1-C2-C14-C15 -31° | 0.00
3: O1-C2-N3-C4 1°; C2-N3-C4-C5 1°; O1-C2-C14-C15 116° | 4.79
4: O1-C2-N3-C4 -2°; C2-N3-C4-C5 0°; O1-C2-C14-C15 -23° | 4.91
5: O1-C2-N3-C4 0°; C2-N3-C4-C5 4°; O1-C2-C14-C15 135° | 5.02